Reaction enthalpies from bond strengths (computed, gas phase, 298.15 K, bond dissociation enthalpies in kJ/mol, from a machine-learned potential, ±1.8 kJ/mol)

CC(CN)CO + Br → CBr + NCCCO: ΔH 28.1 kJ/mol
  broken: C-C in CC(CN)CO 379.3, Br-H in Br 364.7
  formed: C-Br in CBr 293.5, C-H in NCCCO 422.4